# Calculated conformers of CC(=O)NC(=O)CC=O (gas phase, atoms numbered as in the SMILES, hydrogens last, ±0.004 eV)

| conformer | shape | relative energy (eV) |
| --- | --- | --- |
| 1 | C1-C2-N4-C5 179°; C2-N4-C5-O6 -180°; N4-C5-C7-C8 67°; C5-C7-C8-O9 19° | 0.000 |
| 2 | C1-C2-N4-C5 1°; C2-N4-C5-O6 1°; N4-C5-C7-C8 -3°; C5-C7-C8-O9 2°; hydrogen bond N4-H···O9 1.92 Å | 0.016 |
| 3 | C1-C2-N4-C5 0°; C2-N4-C5-O6 2°; N4-C5-C7-C8 -126°; C5-C7-C8-O9 138° | 0.056 |
| 4 | C1-C2-N4-C5 180°; C2-N4-C5-O6 179°; N4-C5-C7-C8 176°; C5-C7-C8-O9 131° | 0.062 |